Conformers of CCO[C@]1([C@H](O)/C=N/c2ncn[nH]2)C[C@@H]1[C@H](CO)SC (computed, gas phase, atoms numbered as in the SMILES, hydrogens last, from a machine-learned potential, ±0.4 kJ/mol)

conformer: shape | energy above the lowest (kJ/mol)
1: C1-C2-O3-C4 169°; C2-O3-C4-C5 71°; O3-C4-C5-O6 173°; C4-C5-O6-H27 172°; C4-C5-C7-N8 -120° | 0.0
2: C1-C2-O3-C4 168°; C2-O3-C4-C5 87°; O3-C4-C5-O6 63°; C4-C5-O6-H27 -120°; C4-C5-C7-N8 124°; hydrogen bond O6-H···N8 2.06 Å | 0.5
3: C1-C2-O3-C4 126°; C2-O3-C4-C5 -75°; O3-C4-C5-O6 69°; C4-C5-O6-H27 -130°; C4-C5-C7-N8 127°; hydrogen bond O6-H···N8 2.03 Å | 6.0
4: C1-C2-O3-C4 -158°; C2-O3-C4-C5 115°; O3-C4-C5-O6 56°; C4-C5-O6-H27 -53°; C4-C5-C7-N8 -26°; hydrogen bond O18-H···O6 2.26 Å | 9.1
5: C1-C2-O3-C4 -172°; C2-O3-C4-C5 -57°; O3-C4-C5-O6 77°; C4-C5-O6-H27 31°; C4-C5-C7-N8 117°; hydrogen bond O6-H···O18 2.13 Å | 14.0